# Isomers of C5H7F2N (computed, gas phase, 298.15 K, ±0.016 eV)

isomer: enthalpy above the lowest of these (eV)
- FC(F)N1C=CCC1: 0.000
- N/C=C/C=C/C(F)F: 0.231
- C/N=C/C=C/C(F)F: 0.481
- C=C[C@@H]1N[C@H]1C(F)F: 1.073
- C=CC(=N)CC(F)F: 0.206
- NCC=C=CC(F)F: 1.168